Enthalpies of isomers of C8H13NO2 (calculated, isolated molecules, 298.15 K, from a machine-learned potential, ±0.02 eV):

{"isomer": "NC(=O)[C@H]1CCC[C@H](C=O)C1", "relative_enthalpy_ev": 0.000}
{"isomer": "CCC[C@H](CC#N)OC(C)=O", "relative_enthalpy_ev": 0.349}
{"isomer": "O=C(O)N1CC[C@H](C2CC2)C1", "relative_enthalpy_ev": 0.676}
{"isomer": "C=C(C)C[C@H](CC=O)C(N)=O", "relative_enthalpy_ev": 0.686}
{"isomer": "COC(=O)[C@H]1C=CCC[C@@H]1N", "relative_enthalpy_ev": 0.769}
{"isomer": "CC(C)(C)c1nc(CO)co1", "relative_enthalpy_ev": 0.870}
{"isomer": "C=C(C)C/C(=N/C)OC(C)=O", "relative_enthalpy_ev": 1.151}
{"isomer": "C#C[C@H](N)C(=O)OCC(C)C", "relative_enthalpy_ev": 2.227}
{"isomer": "C=C(C)/C(CCC(C)=O)=N/O", "relative_enthalpy_ev": 2.481}
{"isomer": "COCC(=O)/N=C/C1CCC1", "relative_enthalpy_ev": 2.505}
{"isomer": "N=C(C[C@H]1CO1)OCC1CC1", "relative_enthalpy_ev": 3.061}
{"isomer": "O=[N+]([O-])[C@H]1CC[C@@H]1C1CCC1", "relative_enthalpy_ev": 4.631}